Deprotonation enthalpies of CC(=O)OC1CCN(Cl)CC1 (calculated, gas phase, 298.15 K, ±0.02 eV)

ion formed: atom, deprotonation enthalpy (eV)
[CH2-]C(=O)OC1CCN(Cl)CC1: C, 15.850